Reaction thermochemistry, computed (isolated molecules, 298.15 K, ±0.03 to 0.05 eV)

reaction	type	ΔH (eV)	Gibbs energy of reaction (eV)
CC(C)CCOc1ccncn1 + C → CCC + CCCOc1ccncn1	exchange of groups with methane	0.178	0.084
CC(C)CCOc1ccncn1 + O[N+](=O)[O-] → CC(C)CCOc1ccnc([N+](=O)[O-])n1 + O	nitration of the aromatic ring with nitric acid	-1.118	-1.058
CC(C)CCOc1ccncn1 + ClCl → CC(C)CCOc1ncncc1Cl + Cl	chlorination of the aromatic ring	-1.158	-1.129
CC(C)CCOc1ccncn1 + ClCl → CC(C)CCOc1cc(Cl)ncn1 + Cl	chlorination of the aromatic ring	-1.322	-1.294
CC(C)CCOc1ccncn1 + ClCl → CC(CCl)CCOc1ccncn1 + Cl	chlorination of a saturated carbon	-1.237	-1.202
CC(C)CCOc1ccncn1 + C → CCC(C)C + COc1ccncn1	exchange of groups with methane	0.254	0.146
CC(C)CCOc1ccncn1 + O[N+](=O)[O-] → CC(C)CCOc1cc([N+](=O)[O-])ncn1 + O	nitration of the aromatic ring with nitric acid	-1.166	-1.101
CC(C)CCOc1ccncn1 + ClCl → CC(C)(Cl)CCOc1ccncn1 + Cl	chlorination of a saturated carbon	-1.427	-1.367
CC(C)CN(c1c(CNN)nsc1N(C)CF)C1CC1N + [H][H] → CC(C)CN(CCCN)c1c(CNN)nsc1N(C)CF	opening of the three-membered ring with hydrogen	-1.403	-1.094
CC(C)CN(c1c(CNN)nsc1N(C)CF)C1CC1N + [H][H] → CC(C)CN(c1c(CNN)nsc1N(C)CF)C(C)CN	opening of the three-membered ring with hydrogen	-1.324	-1.061
CC(C)CN(c1c(CNN)nsc1N(C)CF)C1CC1N + C → CNN + Cc1nsc(N(C)CF)c1N(CC(C)C)C1CC1N	exchange of groups with methane	0.241	0.099
CC(C)CN(c1c(CNN)nsc1N(C)CF)C1CC1N + ClCl → CC(C)C(Cl)N(c1c(CNN)nsc1N(C)CF)C1CC1N + Cl	chlorination of a saturated carbon	-1.277	-1.314
CC(C)CN(c1c(CNN)nsc1N(C)CF)C1CC1N + ClCl → CC(CCl)CN(c1c(CNN)nsc1N(C)CF)C1CC1N + Cl	chlorination of a saturated carbon	-1.017	-1.039
CC(C)CN(c1c(CNN)nsc1N(C)CF)C1CC1N + C → CCC + CCN(c1c(CNN)nsc1N(C)CF)C1CC1N	exchange of groups with methane	0.300	0.150
CC(C)CN(c1ccccc1[Si](C)(C)C)C1CCCOC1 + O[N+](=O)[O-] → CC(C)CN(c1cccc([N+](=O)[O-])c1[Si](C)(C)C)C1CCCOC1 + O	nitration of the aromatic ring with nitric acid	-1.189	-1.113
CC(C)CN(c1ccccc1[Si](C)(C)C)C1CCCOC1 + O[N+](=O)[O-] → CC(C)CN(c1c([N+](=O)[O-])cccc1[Si](C)(C)C)C1CCCOC1 + O	nitration of the aromatic ring with nitric acid	-0.874	-0.805
CC(C)CN(c1ccccc1[Si](C)(C)C)C1CCCOC1 + ClCl → CC(C)CN(c1ccccc1[Si](C)(C)C)C1CCCOC1Cl + Cl	chlorination of a saturated carbon	-1.398	-1.349
CC(C)CN(c1ccccc1[Si](C)(C)C)C1CCCOC1 + C → CC + CCCN(c1ccccc1[Si](C)(C)C)C1CCCOC1	exchange of groups with methane	0.258	0.184
CC(C)CN(c1ccccc1[Si](C)(C)C)C1CCCOC1 + ClCl → CC(C)CN(c1ccccc1[Si](C)(C)C)C1(Cl)CCCOC1 + Cl	chlorination of a saturated carbon	-1.456	-1.425
CC(C)CN(c1ccccc1[Si](C)(C)C)C1CCCOC1 + ClCl → CC(C)CN(c1cc(Cl)ccc1[Si](C)(C)C)C1CCCOC1 + Cl	chlorination of the aromatic ring	-1.208	-1.186
CC(C)CN(c1ccccc1[Si](C)(C)C)C1CCCOC1 + ClCl → CC(C)CN(c1c(Cl)cccc1[Si](C)(C)C)C1CCCOC1 + Cl	chlorination of the aromatic ring	-1.046	-1.009
CC(C)CNC1(C(=O)c2ccccn2)CCCC1NO + C → CC(C)CNC1(C)CCCC1NO + O=Cc1ccccn1	exchange of groups with methane	0.379	0.299
CC(C)CNC1(C(=O)c2ccccn2)CCCC1NO + O → CC(C)CNC1(C(O)(O)c2ccccn2)CCCC1NO	hydration of the carbonyl group	-0.209	0.369
CC(C)CNC1(C(=O)c2ccccn2)CCCC1NO + ClCl → CC(C)C(Cl)NC1(C(=O)c2ccccn2)CCCC1NO + Cl	chlorination of a saturated carbon	-1.442	-1.386
CC(C)CNC1(C(=O)c2ccccn2)CCCC1NO + CN → CN=C(c1ccccn1)C1(NCC(C)C)CCCC1NO + O	imine formation with methylamine	0.057	0.146
CC(C)CNC1(C(=O)c2ccccn2)CCCC1NO + [H][H] → CC(C)CNC1(C(O)c2ccccn2)CCCC1NO	hydrogenation of the C=O bond	-0.719	-0.264
CC(C)CNC1(C(=O)c2ccccn2)CCCC1NO + ClCl → CC(C)(Cl)CNC1(C(=O)c2ccccn2)CCCC1NO + Cl	chlorination of a saturated carbon	-1.510	-1.449
CC(C)CNC1(C(=O)c2ccccn2)CCCC1NO + CO → COC(O)(c1ccccn1)C1(NCC(C)C)CCCC1NO	addition of methanol to the carbonyl group	-0.312	0.287
CC(C)CNC1(C(=O)c2ccccn2)CCCC1NO + O[N+](=O)[O-] → CC(C)CNC1(C(=O)c2cc([N+](=O)[O-])ccn2)CCCC1NO + O	nitration of the aromatic ring with nitric acid	-1.188	-1.065
CC(C)CP(C)c1cccnc1 + ClCl → CC(C)CP(C)c1cncc(Cl)c1 + Cl	chlorination of the aromatic ring	-1.250	-1.220
CC(C)CP(C)c1cccnc1 + ClCl → CC(CCl)CP(C)c1cccnc1 + Cl	chlorination of a saturated carbon	-1.253	-1.217
CC(C)CP(C)c1cccnc1 + C → CC + CCCP(C)c1cccnc1	exchange of groups with methane	0.185	0.125
CC(C)CP(C)c1cccnc1 + ClCl → CC(C)CP(C)c1ccc(Cl)nc1 + Cl	chlorination of the aromatic ring	-1.343	-1.316
CC(C)CP(C)c1cccnc1 + ClCl → CC(C)CP(CCl)c1cccnc1 + Cl	chlorination of a saturated carbon	-1.152	-1.123
CC(C)CP(C)c1cccnc1 + O[N+](=O)[O-] → CC(C)CP(C)c1cncc([N+](=O)[O-])c1 + O	nitration of the aromatic ring with nitric acid	-1.243	-1.172
CC(C)CP(C)c1cccnc1 + O[N+](=O)[O-] → CC(C)CP(C)c1cnccc1[N+](=O)[O-] + O	nitration of the aromatic ring with nitric acid	-1.152	-1.059
CC(C)Cc1ncn[nH]1 + ClCl → CC(C)Cc1nc(Cl)n[nH]1 + Cl	chlorination of the aromatic ring	-1.177	-1.153
CC(C)Cc1ncn[nH]1 + ClCl → CC(C)(Cl)Cc1ncn[nH]1 + Cl	chlorination of a saturated carbon	-1.474	-1.419
CC(C)Cc1ncn[nH]1 + C → CCC + CCc1ncn[nH]1	exchange of groups with methane	0.228	0.145
CC(C)Cc1ncn[nH]1 + O[N+](=O)[O-] → CC(C)Cc1nc([N+](=O)[O-])n[nH]1 + O	nitration of the aromatic ring with nitric acid	-0.981	-0.923
CC(C)Cc1ncn[nH]1 + ClCl → CC(C)C(Cl)c1ncn[nH]1 + Cl	chlorination of a saturated carbon	-1.273	-1.229
CC(C)N(C(=O)CNN)C1CNC(N)C(F)(S(C)(=O)=O)C1 + ClCl → CC(C)N(C(=O)CNN)C1(Cl)CNC(N)C(F)(S(C)(=O)=O)C1 + Cl	chlorination of a saturated carbon	-0.697	-0.666
CC(C)N(C(=O)CNN)C1CNC(N)C(F)(S(C)(=O)=O)C1 + C → CC(=O)N(C(C)C)C1CNC(N)C(F)(S(C)(=O)=O)C1 + CNN	exchange of groups with methane	0.261	0.146
CC(C)N(C(=O)CNN)C1CNC(N)C(F)(S(C)(=O)=O)C1 + O → CC(C)NC1CNC(N)C(F)(S(C)(=O)=O)C1 + NNCC(=O)O	hydrolysis of the C(=O)-N bond	0.164	0.034
CC(C)N(C(=O)CNN)C1CNC(N)C(F)(S(C)(=O)=O)C1 + ClCl → CC(C)(Cl)N(C(=O)CNN)C1CNC(N)C(F)(S(C)(=O)=O)C1 + Cl	chlorination of a saturated carbon	-0.933	-0.876
CC(C)N(C(=O)Nc1c[nH]cc1[Si](C)(C)C)c1cccnc1 + C → CC + CCN(C(=O)Nc1c[nH]cc1[Si](C)(C)C)c1cccnc1	exchange of groups with methane	0.206	0.141
CC(C)N(C(=O)Nc1c[nH]cc1[Si](C)(C)C)c1cccnc1 + ClCl → CC(CCl)N(C(=O)Nc1c[nH]cc1[Si](C)(C)C)c1cccnc1 + Cl	chlorination of a saturated carbon	-1.202	-1.129
CC(C)N(C(=O)Nc1c[nH]cc1[Si](C)(C)C)c1cccnc1 + ClCl → CC(C)N(C(=O)Nc1c[nH]cc1[Si](C)(C)CCl)c1cccnc1 + Cl	chlorination of a saturated carbon	-1.151	-1.091
CC(C)N(C(=O)Nc1c[nH]cc1[Si](C)(C)C)c1cccnc1 + ClCl → CC(C)N(C(=O)Nc1c([Si](C)(C)C)c[nH]c1Cl)c1cccnc1 + Cl	chlorination of the aromatic ring	-1.117	-1.085
CC(C)N(C(=O)Nc1c[nH]cc1[Si](C)(C)C)c1cccnc1 + ClCl → CC(C)N(C(=O)Nc1c[nH]cc1[Si](C)(C)C)c1ccc(Cl)nc1 + Cl	chlorination of the aromatic ring	-1.235	-1.201
CC(C)N(C(=O)Nc1c[nH]cc1[Si](C)(C)C)c1cccnc1 + O[N+](=O)[O-] → CC(C)N(C(=O)Nc1c[nH]c([N+](=O)[O-])c1[Si](C)(C)C)c1cccnc1 + O	nitration of the aromatic ring with nitric acid	-1.414	-1.288
CC(C)N(C(=O)Nc1c[nH]cc1[Si](C)(C)C)c1cccnc1 + O → CC(C)Nc1cccnc1 + C[Si](C)(C)c1c[nH]cc1NC(=O)O	hydrolysis of the C(=O)-N bond	0.058	-0.073
CC(C)N(C(=O)Nc1c[nH]cc1[Si](C)(C)C)c1cccnc1 + O[N+](=O)[O-] → CC(C)N(C(=O)Nc1c[nH]cc1[Si](C)(C)C)c1cncc([N+](=O)[O-])c1 + O	nitration of the aromatic ring with nitric acid	-1.194	-1.108